# Enthalpies of isomers, calculated (gas phase, 298.15 K)

## C7H10N4S (±0.5 kcal/mol)

isomer: relative enthalpy (kcal/mol)
C#CCC(C)(C)Nc1nnns1: 49.2
CN[C@H]1CSCc2nnncc21: 32.7
C[C@]1(/N=C/n2cnnc2)C[C@H]1S: 31.1
c1nc(/N=N/[C@H]2CCSC2)c[nH]1: 15.5
C(=N\c1nc[nH]n1)/[C@H]1CCSC1: 0.0

## C8H12 (±0.18 kcal/mol)

C=C/C=C\C1CCC1: 1.4
C=C/C=C/C1CCC1: 0.0

## C7H11N3O3 (±0.6 kcal/mol)

C=C[C@H](N/C=C\NC(C)=O)[N+](=O)[O-]: 99.7
COC(=O)CCCCC(=O)N=[N+]=[N-]: 48.1
COCNC(=O)[C@H](CC#N)C(N)=O: 14.9
COC(=O)C[C@](N)(C#N)NC(C)=O: 13.7
COC(=O)CNC(=O)[C@H](N)CC#N: 13.0
N#CC[C@H](C(=O)O)C(=O)NCCN: 7.1
CC(=O)NC[C@](N)(C#N)CC(=O)O: 1.7
CC(=O)N/C=N\C(=O)CNC(C)=O: 0.0